Relaxed molecules, calculated positions (Å). Atoms in the order of the SMILES, hydrogens last

C=CCC(=O)OC(=O)CC(=O)OC

Bonds of each atom but hydrogen, with their lengths:
C1: C2 1.331, H14 1.080, H15 1.082
C2: C1 1.331, C3 1.493, H16 1.082
C3: C2 1.493, C4 1.501, H17 1.093, H18 1.090
C4: C3 1.501, O5 1.195, O6 1.375
O5: C4 1.195
O6: C4 1.375, C7 1.376
C7: O6 1.376, O8 1.193, C9 1.509
O8: C7 1.193
C9: C7 1.509, C10 1.508, H19 1.087, H20 1.088
C10: C9 1.508, O11 1.205, O12 1.335
O11: C10 1.205
O12: C10 1.335, C13 1.435
C13: O12 1.435, H21 1.085, H22 1.083, H23 1.086

Double bonds: C1=C2, C4=O5, C7=O8, C10=O11

Angles: C1–C2–C3 123°, C2–C3–C4 113°, C3–C4–O5 127°, C3–C4–O6 110°, O5–C4–O6 124°, C4–O6–C7 123°, O6–C7–O8 118°, O6–C7–C9 119°, O8–C7–C9 123°, C7–C9–C10 115°, C9–C10–O11 126°, C9–C10–O12 110°, O11–C10–O12 124°, C10–O12–C13 115°

C1: at (1.673, 0.318, 3.872)
C2: at (1.133, 0.477, 2.666)
C3: at (1.490, -0.367, 1.487)
C4: at (0.287, -0.949, 0.803)
O5: at (-0.859, -0.695, 1.028)
O6: at (0.691, -1.866, -0.138)
C7: at (-0.086, -2.209, -1.221)
O8: at (0.165, -3.228, -1.788)
C9: at (-1.177, -1.269, -1.671)
C10: at (-0.770, 0.179, -1.779)
O11: at (0.315, 0.633, -1.517)
O12: at (-1.796, 0.905, -2.228)
C13: at (-1.516, 2.305, -2.375)
H14: at (1.398, 0.958, 4.697)
H15: at (2.402, -0.458, 4.065)
H16: at (0.396, 1.252, 2.500)
H17: at (1.997, 0.218, 0.715)
H18: at (2.164, -1.180, 1.757)
H19: at (-1.506, -1.618, -2.647)
H20: at (-2.019, -1.332, -0.985)
H21: at (-0.709, 2.453, -3.085)
H22: at (-2.437, 2.744, -2.739)
H23: at (-1.237, 2.732, -1.416)

COOCCCCO

Bonds of each atom but hydrogen, with their lengths:
C1: O2 1.415, H9 1.087, H10 1.088, H11 1.090
O2: C1 1.415, O3 1.464
O3: O2 1.464, C4 1.423
C4: O3 1.423, C5 1.517, H12 1.092, H13 1.091
C5: C4 1.517, C6 1.526, H14 1.092, H15 1.090
C6: C5 1.526, C7 1.525, H16 1.091, H17 1.095
C7: C6 1.525, O8 1.417, H18 1.090, H19 1.092
O8: C7 1.417, H20 0.963

Angles: C1–O2–O3 104°, O2–O3–C4 106°, O3–C4–C5 114°, C4–C5–C6 116°, C5–C6–C7 115°, C6–C7–O8 113°

C1: at (1.565, 0.523, -2.392)
O2: at (0.398, 0.319, -1.619)
O3: at (0.751, -0.792, -0.733)
C4: at (-0.481, -1.418, -0.393)
C5: at (-1.438, -0.533, 0.384)
C6: at (-0.962, -0.095, 1.766)
C7: at (0.292, 0.772, 1.772)
O8: at (0.196, 1.880, 0.894)
H9: at (1.331, 1.372, -3.030)
H10: at (2.413, 0.760, -1.753)
H11: at (1.783, -0.357, -2.997)
H12: at (-0.951, -1.789, -1.306)
H13: at (-0.154, -2.269, 0.207)
H14: at (-2.367, -1.097, 0.493)
H15: at (-1.683, 0.341, -0.220)
H16: at (-1.772, 0.464, 2.238)
H17: at (-0.776, -0.975, 2.390)
H18: at (0.434, 1.187, 2.770)
H19: at (1.171, 0.171, 1.532)
H20: at (0.252, 1.537, -0.004)

CS(=O)(=O)/C=N/OC(=O)C[N+](=O)[O-]

Bonds of each atom but hydrogen, with their lengths:
C1: S2 1.757, H14 1.084, H15 1.088, H16 1.086
S2: C1 1.757, O3 1.428, O4 1.428, C5 1.778
O3: S2 1.428
O4: S2 1.428
C5: S2 1.778, N6 1.266, H17 1.086
N6: C5 1.266, O7 1.406
O7: N6 1.406, C8 1.369
C8: O7 1.369, O9 1.190, C10 1.515
O9: C8 1.190
C10: C8 1.515, N11 1.492, H18 1.085, H19 1.085
N11: C10 1.492, O12 1.217, O13 1.219
O12: N11 1.217
O13: N11 1.219

Double bonds: S2=O3, S2=O4, C5=N6, C8=O9, N11=O12

Angles: C1–S2–O3 110°, C1–S2–O4 109°, C1–S2–C5 104°, O3–S2–O4 121°, O3–S2–C5 107°, O4–S2–C5 105°, S2–C5–N6 118°, C5–N6–O7 110°, N6–O7–C8 113°, O7–C8–O9 119°, O7–C8–C10 118°, O9–C8–C10 123°, C8–C10–N11 113°, C10–N11–O12 117°, C10–N11–O13 117°, O12–N11–O13 126°

C1: at (1.301, 0.823, 1.747)
S2: at (-0.026, 1.974, 1.696)
O3: at (-0.852, 1.806, 2.849)
O4: at (0.477, 3.263, 1.342)
C5: at (-0.990, 1.456, 0.295)
N6: at (-0.762, 0.314, -0.202)
O7: at (-1.592, 0.090, -1.315)
C8: at (-1.353, -1.118, -1.912)
O9: at (-1.986, -1.416, -2.874)
C10: at (-0.349, -2.043, -1.256)
N11: at (1.017, -1.448, -1.179)
O12: at (1.730, -1.824, -0.267)
O13: at (1.326, -0.656, -2.052)
H14: at (0.916, -0.176, 1.919)
H15: at (1.911, 1.150, 2.587)
H16: at (1.864, 0.879, 0.820)
H17: at (-1.726, 2.164, -0.074)
H18: at (-0.637, -2.311, -0.245)
H19: at (-0.266, -2.925, -1.882)

CC(=O)CC1=C[C@@H](Oc2ccccc2)C1

Bonds of each atom but hydrogen, with their lengths:
C1: C2 1.508, H16 1.091, H17 1.085, H18 1.089
C2: C1 1.508, O3 1.210, C4 1.521
O3: C2 1.210
C4: C2 1.521, C5 1.484, H19 1.095, H20 1.093
C5: C4 1.484, C6 1.341, C15 1.515
C6: C5 1.341, C7 1.503, H21 1.079
C7: C6 1.503, O8 1.415, C15 1.561, H22 1.093
O8: C7 1.415, C9 1.362
C9: O8 1.362, C10 1.397, C14 1.392
C10: C9 1.397, C11 1.384, H23 1.080
C11: C10 1.384, C12 1.394, H24 1.081
C12: C11 1.394, C13 1.387, H25 1.080
C13: C12 1.387, C14 1.395, H26 1.080
C14: C9 1.392, C13 1.395, H27 1.078
C15: C5 1.515, C7 1.561, H28 1.090, H29 1.090

Double bonds: C2=O3, C5=C6
Aromatic bonds: C9:C10, C9:C14, C10:C11, C11:C12, C12:C13, C13:C14

Angles: C1–C2–O3 122°, C1–C2–C4 116°, O3–C2–C4 122°, C2–C4–C5 113°, C4–C5–C6 134°, C4–C5–C15 131°, C6–C5–C15 95°, C5–C6–C7 94°, C6–C7–O8 113°, C6–C7–C15 87°, O8–C7–C15 117°, C7–O8–C9 117°, O8–C9–C10 116°, O8–C9–C14 124°, C10–C9–C14 120°, C9–C10–C11 120°, C10–C11–C12 121°, C11–C12–C13 119°, C12–C13–C14 121°, C9–C14–C13 119°, C5–C15–C7 85°

C1: at (3.000, 0.974, 4.354)
C2: at (1.947, 0.964, 3.275)
O3: at (0.768, 1.064, 3.526)
C4: at (2.461, 0.829, 1.850)
C5: at (1.381, 0.840, 0.832)
C6: at (1.055, 1.664, -0.174)
C7: at (-0.202, 0.912, -0.509)
O8: at (-0.208, 0.418, -1.835)
C9: at (-1.250, -0.383, -2.192)
C10: at (-1.263, -0.803, -3.524)
C11: at (-2.279, -1.626, -3.979)
C12: at (-3.294, -2.041, -3.118)
C13: at (-3.275, -1.620, -1.797)
C14: at (-2.257, -0.793, -1.322)
C15: at (0.209, -0.095, 0.611)
H16: at (3.624, 1.862, 4.245)
H17: at (2.527, 0.979, 5.330)
H18: at (3.654, 0.108, 4.258)
H19: at (3.031, -0.104, 1.797)
H20: at (3.177, 1.634, 1.666)
H21: at (1.490, 2.563, -0.582)
H22: at (-1.133, 1.448, -0.307)
H23: at (-0.469, -0.471, -4.177)
H24: at (-2.281, -1.946, -5.012)
H25: at (-4.086, -2.683, -3.475)
H26: at (-4.053, -1.935, -1.117)
H27: at (-2.256, -0.487, -0.288)
H28: at (-0.480, -0.197, 1.449)
H29: at (0.465, -1.076, 0.210)

CC#CCOC

Bonds of each atom but hydrogen, with their lengths:
C1: C2 1.459, H7 1.087, H8 1.088, H9 1.090
C2: C1 1.459, C3 1.207
C3: C2 1.207, C4 1.469
C4: C3 1.469, O5 1.411, H10 1.096, H11 1.087
O5: C4 1.411, C6 1.412
C6: O5 1.412, H12 1.092, H13 1.096, H14 1.085

Triple bond: C2#C3

Angles: C1–C2–C3 180°, C2–C3–C4 179°, C3–C4–O5 113°, C4–O5–C6 112°

C1: at (-0.667, 1.968, 1.910)
C2: at (-0.584, 1.156, 0.701)
C3: at (-0.522, 0.480, -0.297)
C4: at (-0.429, -0.362, -1.497)
O5: at (-0.164, -1.717, -1.208)
C6: at (1.114, -1.897, -0.636)
H7: at (-0.002, 1.580, 2.678)
H8: at (-1.680, 1.970, 2.307)
H9: at (-0.379, 2.998, 1.702)
H10: at (0.346, 0.041, -2.159)
H11: at (-1.374, -0.347, -2.034)
H12: at (1.205, -1.359, 0.310)
H13: at (1.899, -1.550, -1.318)
H14: at (1.236, -2.961, -0.460)

C=C(CO/C=C\[S@@](C)=O)C(F)(F)F

Bonds of each atom but hydrogen, with their lengths:
C1: C2 1.328, H14 1.080, H15 1.078
C2: C1 1.328, C3 1.506, C10 1.498
C3: C2 1.506, O4 1.417, H16 1.095, H17 1.087
O4: C3 1.417, C5 1.358
C5: O4 1.358, C6 1.331, H18 1.086
C6: C5 1.331, S7 1.774, H19 1.080
S7: C6 1.774, C8 1.798, O9 1.481
C8: S7 1.798, H20 1.087, H21 1.088, H22 1.088
O9: S7 1.481
C10: C2 1.498, F11 1.343, F12 1.344, F13 1.329
F11: C10 1.343
F12: C10 1.344
F13: C10 1.329

Double bonds: C1=C2, C5=C6, S7=O9

Angles: C1–C2–C3 124°, C1–C2–C10 121°, C3–C2–C10 114°, C2–C3–O4 112°, C3–O4–C5 115°, O4–C5–C6 121°, C5–C6–S7 122°, C6–S7–C8 97°, C6–S7–O9 106°, C8–S7–O9 107°, C2–C10–F11 111°, C2–C10–F12 111°, C2–C10–F13 113°, F11–C10–F12 106°, F11–C10–F13 108°, F12–C10–F13 107°

C1: at (1.465, 0.236, -1.571)
C2: at (1.218, 1.389, -0.960)
C3: at (0.507, 1.516, 0.361)
O4: at (-0.073, 0.290, 0.771)
C5: at (-1.248, -0.010, 0.159)
C6: at (-1.680, -1.267, 0.086)
S7: at (-0.675, -2.649, 0.563)
C8: at (-1.142, -2.662, 2.299)
O9: at (-1.296, -3.841, -0.060)
C10: at (1.646, 2.695, -1.557)
F11: at (2.397, 3.393, -0.690)
F12: at (0.582, 3.464, -1.843)
F13: at (2.349, 2.557, -2.676)
H14: at (1.147, -0.697, -1.129)
H15: at (1.985, 0.210, -2.515)
H16: at (-0.262, 2.293, 0.302)
H17: at (1.208, 1.798, 1.143)
H18: at (-1.820, 0.832, -0.219)
H19: at (-2.638, -1.523, -0.342)
H20: at (-2.220, -2.783, 2.367)
H21: at (-0.633, -3.508, 2.756)
H22: at (-0.818, -1.728, 2.754)

CC#CCOC(=S)CC#CC

Bonds of each atom but hydrogen, with their lengths:
C1: C2 1.459, H12 1.088, H13 1.088, H14 1.088
C2: C1 1.459, C3 1.204
C3: C2 1.204, C4 1.455
C4: C3 1.455, O5 1.440, H15 1.089, H16 1.089
O5: C4 1.440, C6 1.328
C6: O5 1.328, S7 1.628, C8 1.513
S7: C6 1.628
C8: C6 1.513, C9 1.462, H17 1.085, H18 1.092
C9: C8 1.462, C10 1.206
C10: C9 1.206, C11 1.459
C11: C10 1.459, H19 1.088, H20 1.088, H21 1.088

Double bond: C6=S7
Triple bonds: C2#C3, C9#C10

Angles: C1–C2–C3 179°, C2–C3–C4 178°, C3–C4–O5 108°, C4–O5–C6 117°, O5–C6–S7 126°, O5–C6–C8 110°, S7–C6–C8 124°, C6–C8–C9 112°, C8–C9–C10 179°, C9–C10–C11 180°

C1: at (-1.468, -1.283, -4.023)
C2: at (-0.921, -1.545, -2.696)
C3: at (-0.467, -1.751, -1.600)
C4: at (0.071, -2.037, -0.279)
O5: at (0.765, -0.862, 0.180)
C6: at (1.341, -0.924, 1.375)
S7: at (1.374, -2.221, 2.359)
C8: at (1.984, 0.407, 1.697)
C9: at (0.984, 1.463, 1.847)
C10: at (0.145, 2.319, 1.978)
C11: at (-0.864, 3.361, 2.133)
H12: at (-2.367, -1.873, -4.190)
H13: at (-1.726, -0.231, -4.126)
H14: at (-0.744, -1.536, -4.795)
H15: at (-0.715, -2.277, 0.436)
H16: at (0.770, -2.872, -0.301)
H17: at (2.563, 0.295, 2.608)
H18: at (2.664, 0.656, 0.879)
H19: at (-1.441, 3.209, 3.043)
H20: at (-1.551, 3.358, 1.289)
H21: at (-0.396, 4.342, 2.186)

FC(F)(F)c1ccc(-c2ccc(CCl)cc2)cc1

Bonds of each atom but hydrogen, with their lengths:
F1: C2 1.337
C2: F1 1.337, F3 1.337, F4 1.341, C5 1.499
F3: C2 1.337
F4: C2 1.341
C5: C2 1.499, C6 1.389, C18 1.391
C6: C5 1.389, C7 1.388, H19 1.080
C7: C6 1.388, C8 1.397, H20 1.081
C8: C7 1.397, C9 1.477, C17 1.398
C9: C8 1.477, C10 1.399, C16 1.396
C10: C9 1.399, C11 1.386, H21 1.082
C11: C10 1.386, C12 1.393, H22 1.083
C12: C11 1.393, C13 1.493, C15 1.392
C13: C12 1.493, Cl14 1.798, H23 1.086, H24 1.085
Cl14: C13 1.798
C15: C12 1.392, C16 1.389, H25 1.082
C16: C9 1.396, C15 1.389, H26 1.082
C17: C8 1.398, C18 1.387, H27 1.081
C18: C5 1.391, C17 1.387, H28 1.080

Aromatic bonds: C5:C6, C5:C18, C6:C7, C7:C8, C8:C17, C9:C10, C9:C16, C10:C11, C11:C12, C12:C15, C15:C16, C17:C18

Angles: F1–C2–F3 107°, F1–C2–F4 107°, F1–C2–C5 112°, F3–C2–F4 107°, F3–C2–C5 112°, F4–C2–C5 112°, C2–C5–C6 120°, C2–C5–C18 119°, C6–C5–C18 120°, C5–C6–C7 120°, C6–C7–C8 121°, C7–C8–C9 121°, C7–C8–C17 119°, C9–C8–C17 121°, C8–C9–C10 121°, C8–C9–C16 121°, C10–C9–C16 118°, C9–C10–C11 121°, C10–C11–C12 121°, C11–C12–C13 121°, C11–C12–C15 119°, C13–C12–C15 121°, C12–C13–Cl14 111°, C12–C15–C16 121°, C9–C16–C15 121°, C8–C17–C18 121°, C5–C18–C17 120°

F1: at (3.144, -2.750, -3.835)
C2: at (2.334, -3.341, -2.950)
F3: at (1.488, -4.114, -3.638)
F4: at (3.100, -4.161, -2.215)
C5: at (1.616, -2.341, -2.095)
C6: at (0.310, -2.576, -1.686)
C7: at (-0.328, -1.660, -0.861)
C8: at (0.327, -0.503, -0.432)
C9: at (-0.356, 0.468, 0.446)
C10: at (0.333, 1.098, 1.488)
C11: at (-0.310, 2.005, 2.315)
C12: at (-1.656, 2.310, 2.124)
C13: at (-2.341, 3.303, 3.003)
Cl14: at (-2.005, 4.986, 2.466)
C15: at (-2.345, 1.689, 1.086)
C16: at (-1.705, 0.775, 0.259)
C17: at (1.643, -0.285, -0.852)
C18: at (2.285, -1.195, -1.678)
H19: at (-0.205, -3.469, -2.007)
H20: at (-1.338, -1.855, -0.529)
H21: at (1.373, 0.855, 1.663)
H22: at (0.236, 2.482, 3.119)
H23: at (-3.420, 3.186, 2.976)
H24: at (-1.994, 3.243, 4.029)
H25: at (-3.387, 1.927, 0.919)
H26: at (-2.250, 0.316, -0.555)
H27: at (2.156, 0.617, -0.550)
H28: at (3.296, -1.009, -2.009)